**Electron affinities of radicals, calculated (gas phase, 298.15 K, ±2 kJ/mol)**

radical,anion,electron affinity (kJ/mol)
O=C[C](Cc1ccccc1)c1ccc(F)cc1,O=C[C-](Cc1ccccc1)c1ccc(F)cc1,226.1
N#CN([O])c1nnn[nH]1,N#CN([O-])c1nnn[nH]1,304.5
N#CN(O)C1=NN=N[N]1,N#CN(O)c1nnn[n-]1,430.0
[C]#Cc1nccc(C=C)n1,[C-]#Cc1nccc(C=C)n1,336.7
[C]#CCNC(=O)OCC(F)(F)F,[C-]#CCNC(=O)OCC(F)(F)F,338.9
C#CC[N]C(=O)OCC(F)(F)F,C#CC[N-]C(=O)OCC(F)(F)F,322.8
[CH2]C(=O)CNCc1ccccc1,[CH2-]C(=O)CNCc1ccccc1,206.2
CC(=O)[CH]NCc1ccccc1,CC(=O)[CH-]NCc1ccccc1,123.2
CC(=O)C[N]Cc1ccccc1,CC(=O)C[N-]Cc1ccccc1,149.9
C[N]C(=O)CC(=O)O,C[N-]C(=O)CC(=O)O,353.8
CNC(=O)[CH]C(=O)O,CNC(=O)[CH-]C(=O)O,271.2
CNC(=O)CC([O])=O,CNC(=O)CC(=O)[O-],392.7